Bond dissociation enthalpies, calculated (isolated molecules, 298.15 K, some bonds left out, machine-learned potential, ±0.02 eV):

**OOC1CCCC1C1CC1**

| bond | radicals formed | bond dissociation enthalpy (eV) |
| --- | --- | --- |
| O-O | [OH] + [O]C1CCCC1C1CC1 | 1.899 |
| C-O | [O]O + [CH]1CCCC1C1CC1 | 3.035 |
| O-H | [O]OC1CCCC1C1CC1 + [H] | 3.687 |
| C-H | OOC1CCC[C]1C1CC1 + [H] | 4.030 |
| C-C | OOC1[CH]CCC1 + [CH]1CC1 | 4.164 |
| C-H | OOC1C[CH]CC1C1CC1 + [H] | 4.204 |
| C-H | OOC1[CH]CCC1C1CC1 + [H] | 4.251 |
| C-H | OOC1CC[CH]C1C1CC1 + [H] | 4.272 |
| C-H | OOC1CCCC1[C]1CC1 + [H] | 4.613 |
| C-H | OOC1CCCC1C1[CH]C1 + [H] | 4.721 |

**OOC1CCCC1Cc1ccccc1**

| bond | radicals formed | bond dissociation enthalpy (eV) |
| --- | --- | --- |
| O-O | [OH] + [O]C1CCCC1Cc1ccccc1 | 1.905 |
| C-O | [O]O + [CH]1CCCC1Cc1ccccc1 | 3.042 |
| C-C | OOC1[CH]CCC1 + [CH2]c1ccccc1 | 3.247 |
| O-H | [O]OC1CCCC1Cc1ccccc1 + [H] | 3.686 |
| C-H | OOC1CCCC1[CH]c1ccccc1 + [H] | 3.827 |
| C-H | OOC1CCC[C]1Cc1ccccc1 + [H] | 4.090 |
| C-H | OOC1C[CH]CC1Cc1ccccc1 + [H] | 4.196 |
| C-H | OOC1[CH]CCC1Cc1ccccc1 + [H] | 4.220 |
| C-H | OOC1CC[CH]C1Cc1ccccc1 + [H] | 4.224 |
| C-C | [CH2]C1CCCC1OO + [c]1ccccc1 | 4.460 |
| C-H | OOC1CCCC1Cc1[c]cccc1 + [H] | 4.870 |
| C-H | OOC1CCCC1Cc1c[c]ccc1 + [H] | 4.876 |
| C-H | OOC1CCCC1Cc1cc[c]cc1 + [H] | 4.895 |

**SC1CCCC1C1CC1**

| bond | radicals formed | bond dissociation enthalpy (eV) |
| --- | --- | --- |
| C-S | [SH] + [CH]1CCCC1C1CC1 | 3.155 |
| S-H | [S]C1CCCC1C1CC1 + [H] | 3.797 |
| C-H | S[C]1CCCC1C1CC1 + [H] | 3.931 |
| C-H | SC1CCC[C]1C1CC1 + [H] | 4.002 |
| C-C | SC1[CH]CCC1 + [CH]1CC1 | 4.151 |
| C-H | SC1C[CH]CC1C1CC1 + [H] | 4.182 |
| C-H | SC1[CH]CCC1C1CC1 + [H] | 4.183 |
| C-H | SC1CC[CH]C1C1CC1 + [H] | 4.239 |
| C-H | SC1CCCC1[C]1CC1 + [H] | 4.618 |
| C-H | SC1CCCC1C1[CH]C1 + [H] | 4.722 |

**SC1CCCC1Cl**

| bond | radicals formed | bond dissociation enthalpy (eV) |
| --- | --- | --- |
| C-S | [SH] + ClC1[CH]CCC1 | 3.065 |
| C-Cl | SC1[CH]CCC1 + [Cl] | 3.588 |
| S-H | [S]C1CCCC1Cl + [H] | 3.789 |
| C-H | S[C]1CCCC1Cl + [H] | 3.871 |
| C-H | SC1CCC[C]1Cl + [H] | 4.071 |
| C-H | SC1CC[CH]C1Cl + [H] | 4.160 |
| C-H | SC1[CH]CCC1Cl + [H] | 4.165 |
| C-H | SC1C[CH]CC1Cl + [H] | 4.203 |

**SC1CCCC1S**

| bond | radicals formed | bond dissociation enthalpy (eV) |
| --- | --- | --- |
| C-S | [SH] + SC1[CH]CCC1 | 3.139 |
| S-H | [S]C1CCCC1S + [H] | 3.796 |
| C-H | S[C]1CCCC1S + [H] | 3.920 |
| C-H | SC1C[CH]CC1S + [H] | 4.192 |
| C-H | SC1[CH]CCC1S + [H] | 4.205 |

**[N-]=[N+]=NC(=O)C1CCCC1**

| bond | radicals formed | bond dissociation enthalpy (eV) |
| --- | --- | --- |
| C-N | [N]=[N+]=[N-] + O=[C]C1CCCC1 | 3.403 |
| C-H | [N-]=[N+]=NC(=O)[C]1CCCC1 + [H] | 3.774 |
| C-C | [N-]=[N+]=N[C]=O + [CH]1CCCC1 | 3.779 |
| C-H | [N-]=[N+]=NC(=O)C1[CH]CCC1 + [H] | 4.186 |
| C-H | [N-]=[N+]=NC(=O)C1C[CH]CC1 + [H] | 4.195 |

**[N-]=[N+]=NC(=O)C1CCCC1C(=O)O**

| bond | radicals formed | bond dissociation enthalpy (eV) |
| --- | --- | --- |
| C-N | [N]=[N+]=[N-] + O=[C]C1CCCC1C(=O)O | 3.412 |
| C-C | [N-]=[N+]=N[C]=O + O=C(O)C1[CH]CCC1 | 3.804 |
| C-H | [N-]=[N+]=NC(=O)[C]1CCCC1C(=O)O + [H] | 3.829 |
| C-C | [N-]=[N+]=NC(=O)C1[CH]CCC1 + O=[C]O | 3.886 |
| C-H | [N-]=[N+]=NC(=O)C1CCC[C]1C(=O)O + [H] | 3.922 |
| C-H | [N-]=[N+]=NC(=O)C1C[CH]CC1C(=O)O + [H] | 4.208 |
| C-H | [N-]=[N+]=NC(=O)C1[CH]CCC1C(=O)O + [H] | 4.218 |
| C-H | [N-]=[N+]=NC(=O)C1CC[CH]C1C(=O)O + [H] | 4.219 |
| C-O | [N-]=[N+]=NC(=O)C1CCCC1[C]=O + [OH] | 4.746 |
| O-H | [N-]=[N+]=NC(=O)C1CCCC1C([O])=O + [H] | 4.747 |

**[N-]=[N+]=NC(=O)C1CCCC1S**

| bond | radicals formed | bond dissociation enthalpy (eV) |
| --- | --- | --- |
| C-S | [N-]=[N+]=NC(=O)C1[CH]CCC1 + [SH] | 3.105 |
| C-N | [N]=[N+]=[N-] + O=[C]C1CCCC1S | 3.415 |
| C-H | [N-]=[N+]=NC(=O)[C]1CCCC1S + [H] | 3.744 |
| C-C | [N-]=[N+]=N[C]=O + SC1[CH]CCC1 | 3.754 |
| S-H | [N-]=[N+]=NC(=O)C1CCCC1[S] + [H] | 3.797 |
| C-H | [N-]=[N+]=NC(=O)C1CCC[C]1S + [H] | 3.914 |
| C-H | [N-]=[N+]=NC(=O)C1CC[CH]C1S + [H] | 4.157 |
| C-H | [N-]=[N+]=NC(=O)C1[CH]CCC1S + [H] | 4.217 |
| C-H | [N-]=[N+]=NC(=O)C1C[CH]CC1S + [H] | 4.228 |